Computed positions (Å), relaxed molecules. Atoms in the order of the SMILES, hydrogens last

N/N=C/C=C\F

| atom | x (Å) | y (Å) | z (Å) |
| --- | --- | --- | --- |
| N1 | -0.487 | 0.810 | 2.295 |
| N2 | -0.807 | 0.687 | 0.964 |
| C3 | 0.001 | 0.003 | 0.241 |
| C4 | -0.315 | -0.225 | -1.152 |
| C5 | 0.456 | -0.908 | -1.993 |
| F6 | 1.621 | -1.450 | -1.596 |
| H7 | -0.899 | 1.650 | 2.665 |
| H8 | 0.506 | 0.763 | 2.489 |
| H9 | 0.920 | -0.420 | 0.650 |
| H10 | -1.239 | 0.184 | -1.532 |
| H11 | 0.244 | -1.096 | -3.033 |

Double bonds: N2=C3, C4=C5

FC(F)(F)OC1CCC1

| atom | x (Å) | y (Å) | z (Å) |
| --- | --- | --- | --- |
| F1 | 0.494 | 2.705 | 1.105 |
| C2 | 0.728 | 1.518 | 1.680 |
| F3 | 1.689 | 1.675 | 2.573 |
| F4 | -0.396 | 1.186 | 2.330 |
| O5 | 1.110 | 0.585 | 0.804 |
| C6 | 0.163 | 0.286 | -0.229 |
| C7 | -1.016 | -0.642 | 0.093 |
| C8 | -0.776 | -1.289 | -1.291 |
| C9 | 0.669 | -0.738 | -1.239 |
| H10 | -0.156 | 1.213 | -0.703 |
| H11 | -0.737 | -1.322 | 0.895 |
| H12 | -1.980 | -0.190 | 0.310 |
| H13 | -1.362 | -0.805 | -2.069 |
| H14 | -0.897 | -2.366 | -1.369 |
| H15 | 1.333 | -1.440 | -0.739 |
| H16 | 1.134 | -0.372 | -2.150 |

C=C(C)[C@H]1N[C@H]1N(C)C

| atom | x (Å) | y (Å) | z (Å) |
| --- | --- | --- | --- |
| C1 | 2.619 | 0.667 | -1.026 |
| C2 | 1.561 | -0.140 | -0.899 |
| C3 | 1.660 | -1.516 | -0.316 |
| C4 | 0.236 | 0.336 | -1.379 |
| N5 | -0.849 | -0.660 | -1.512 |
| C6 | -0.976 | 0.399 | -0.523 |
| N7 | -0.933 | -0.007 | 0.842 |
| C8 | -0.533 | 1.109 | 1.680 |
| C9 | -2.216 | -0.550 | 1.248 |
| H10 | 3.600 | 0.364 | -0.687 |
| H11 | 2.527 | 1.648 | -1.474 |
| H12 | 1.349 | -2.256 | -1.052 |
| H13 | 0.990 | -1.616 | 0.535 |
| H14 | 2.683 | -1.724 | -0.008 |
| H15 | 0.291 | 1.103 | -2.143 |
| H16 | -1.417 | -0.452 | -2.323 |
| H17 | -1.685 | 1.200 | -0.752 |
| H18 | -0.452 | 0.773 | 2.713 |
| H19 | 0.439 | 1.477 | 1.355 |
| H20 | -1.254 | 1.940 | 1.646 |
| H21 | -2.469 | -1.387 | 0.601 |
| H22 | -2.150 | -0.908 | 2.275 |
| H23 | -3.022 | 0.198 | 1.194 |

Double bond: C1=C2